# Calculated reaction thermochemistry (isolated molecules, 298.15 K, machine-learned potential, ±0.6 kcal/mol)

reaction: type | reaction enthalpy (kcal/mol)
CC(=O)NC(Br)CO → C=C(Br)NC(C)=O + O: loss of water | 13.7
CC(=O)NC(Br)CO + O → CC(=O)O + NC(Br)CO: hydrolysis of the C(=O)-N bond | 2.6
CC(=O)CCC(=O)Cl + ClCl → CC(=O)C(Cl)CC(=O)Cl + Cl: chlorination of a saturated carbon | -26.3
CC(=O)CCC(=O)Cl + O → CC(=O)CCC(=O)O + Cl: hydrolysis of the acyl chloride | -9.6